## Reaction enthalpies from bond strengths (computed, isolated molecules, 298.15 K, bond dissociation enthalpies in kJ/mol, machine-learned potential, ±2 kJ/mol)

O=C(O)C1CN=NN1 + C → CC(=O)C1CN=NN1 + O; broken C-O in O=C(O)C1CN=NN1 457.8, C-H in C 438.0; formed C-C in CC(=O)C1CN=NN1 357.0, O-H in O 496.4; ΔH 895.8 - 853.4 = 42.4 kJ/mol